# Calculated enthalpies of homolysis of N#CCCON=O (isolated molecules, 298.15 K, some bonds left out, ±1.8 kJ/mol)

| bond | radicals formed | enthalpy of homolysis (kJ/mol) |
| --- | --- | --- |
| N-O | N#CCC[O] + [N]=O | 170.9 |
| C-O | [CH2]CC#N + [O]N=O | 248.4 |
| C-C | [CH2]C#N + [CH2]ON=O | 333.7 |
| C-H | N#C[CH]CON=O + [H] | 395.3 |
| C-C | [C]#N + [CH2]CON=O | 501.8 |